A distorted molecule, calculated positions (pm), relaxed positions (pm), forces (nN, ±0.014) and work on the way back, half of force times distance (zJ). Atoms in the order of the SMILES, hydrogens last

## C/N=C(\CCO)CCCl

Positions:
C1 188.7 64.4 153.5
N2 144.9 51.7 13.7
C3 51.9 -24.6 -16.9
C4 -21.5 -123.3 70.8
C5 -153.5 -62.9 130.2
O6 -247.5 -47.3 21.6
C7 12.5 -33.3 -163.7
C8 13.1 113.1 -229.0
Cl9 -122.7 208.9 -156.5
H10 103.0 82.4 219.8
H11 260.7 140.2 162.2
H12 228.8 -32.4 186.8
H13 -44.6 -216.6 20.1
H14 43.8 -145.4 156.7
H15 -191.6 -133.4 201.6
H16 -131.7 33.7 178.2
H17 -230.8 36.9 -23.1
H18 83.1 -91.2 -218.9
H19 -88.5 -80.6 -172.9
H20 102.4 159.6 -209.7
H21 -6.4 100.7 -337.7

Relaxed positions:
C1 185.8 61.7 154.4
N2 142.7 55.7 15.5
C3 52.4 -27.4 -18.0
C4 -19.7 -122.0 74.5
C5 -150.9 -62.2 126.5
O6 -247.7 -44.4 24.9
C7 11.9 -31.0 -164.0
C8 11.0 105.8 -228.1
Cl9 -119.8 207.5 -158.0
H10 103.1 84.5 221.9
H11 260.4 139.8 164.5
H12 230.7 -32.6 186.5
H13 -43.1 -214.4 21.5
H14 43.0 -147.1 160.1
H15 -194.7 -130.9 198.7
H16 -130.9 32.2 177.9
H17 -227.3 36.6 -23.0
H18 84.1 -93.0 -218.0
H19 -85.6 -78.4 -174.7
H20 103.6 158.8 -208.5
H21 -9.0 100.7 -334.5

Forces:
C1 -2.478 -2.959 -0.396
N2 2.364 2.824 1.492
C3 -2.360 -3.520 -2.036
C4 0.113 1.416 2.778
C5 1.470 0.307 -3.129
O6 0.060 0.192 1.299
C7 -1.907 3.480 -0.237
C8 -4.398 -5.341 -0.837
Cl9 0.781 -0.160 -0.487
H10 0.394 0.445 -0.203
H11 1.353 1.442 0.181
H12 0.409 0.475 -0.043
H13 -0.045 0.152 -0.309
H14 -0.291 -0.285 -0.309
H15 -0.819 -0.203 0.348
H16 -0.258 -0.489 -0.074
H17 0.104 -0.449 0.429
H18 0.940 -0.880 -0.507
H19 1.379 0.807 -0.095
H20 3.108 2.039 0.868
H21 0.080 0.706 1.272

Work:
C1 7
N2 4
C3 5
C4 6
C5 8
O6 2
C7 5
C8 24
Cl9 2
H10 0
H11 0
H12 0
H13 0
H14 0
H15 1
H16 0
H17 0
H18 1
H19 3
H20 2
H21 2

Sum of the work: 72 zJ. Energy above the relaxed shape: 73 zJ